# Geometry, calculated (isolated molecules, Å, at the energy minimum)

## C=C[C@@H]1CC[C@@H](F)[C@H](NC)[C@@H]1[C@H](Nc1ccc[nH]1)O/C=N\O, C15H23FN4O2

45
C=C[C@@H]1CC[C@@H](F)[C@H](NC)[C@@H]1[C@H](Nc1ccc[nH]1)O/C=N\O
N -3.82 -0.05 1.09
H 0.73 3.74 -0.76
H -1.48 0.16 -2.26
C 0.66 0.44 -0.18
H -0.42 -1.63 -1.17
N -0.46 -1.78 -0.16
H -0.70 -0.51 -4.36
H 1.48 -5.83 -0.06
H 2.70 -4.48 1.94
H 1.63 -1.99 1.94
H 1.49 -0.21 -0.46
C 1.37 -2.80 1.29
H 0.92 0.03 -3.92
C -0.35 -0.50 0.48
C -2.62 -0.47 1.08
H -4.87 1.31 0.39
C 1.46 1.16 3.25
H 0.67 1.85 3.49
C 0.43 -2.76 0.28
C -0.14 0.23 -3.78
H -0.08 -0.66 1.52
N 0.43 -3.99 -0.33
O -3.93 1.12 0.31
H -1.73 1.98 -0.94
C 1.23 1.53 0.76
H 1.04 1.45 -2.02
C -0.16 3.30 -0.30
C 1.93 -4.11 1.28
H -0.88 4.11 -0.15
C 0.22 2.64 1.02
F -0.91 2.93 -2.51
H -0.36 1.22 -4.18
H 0.66 3.38 1.69
C 1.83 0.92 1.99
C 1.34 -4.82 0.28
C -0.74 2.30 -1.27
H -2.39 -1.38 1.63
O -1.62 0.16 0.43
H 2.63 0.21 1.81
C 0.15 1.08 -1.50
H -0.67 2.24 1.50
N -0.48 0.08 -2.37
H 2.06 1.98 0.20
H -0.23 -4.26 -1.04
H 1.95 0.67 4.07

Rotational constants (GHz): 0.346, 0.204, 0.195

## CP(C)C1=C[C@@H]([S@@](C)=O)C1, C7H13OPS

23
CP(C)C1=C[C@@H]([S@@](C)=O)C1
C -0.51 -2.12 -1.92
H 3.00 -1.12 -0.89
C -0.26 1.77 0.44
H -0.63 2.78 0.29
H -2.10 1.26 3.56
H 1.73 -2.00 -0.03
P 0.90 -0.95 -2.09
H -1.83 0.24 -0.46
C 0.35 0.30 -0.93
H -1.40 -1.68 -2.37
H 1.50 2.20 -0.88
C -1.95 1.43 2.50
H 1.88 1.09 0.46
O 0.33 0.10 2.43
H -0.71 -2.34 -0.87
H 2.48 -2.69 -1.49
C 1.11 1.42 -0.23
C 2.14 -1.77 -1.01
S -0.17 1.48 2.23
H -2.39 2.38 2.20
H -2.36 0.60 1.92
C -0.83 0.65 -0.38
H -0.28 -3.04 -2.46

Rotational constants (GHz): 1.961, 0.530, 0.517

## CP(C)C1=C[C@@H]([S@](C)=O)C1, C7H13OPS

23
CP(C)C1=C[C@@H]([S@](C)=O)C1
P 1.33 -0.93 -1.95
H 3.43 -1.93 -1.28
C 0.35 0.13 -0.88
C -0.81 1.45 0.27
O -0.62 2.80 2.55
C 0.41 -2.50 -1.71
C 2.76 -1.20 -0.83
H -0.56 -2.43 -2.19
H 2.45 -1.55 0.15
H 0.80 2.30 -1.03
C -2.56 1.04 2.25
H 1.43 1.55 0.46
H -1.48 2.26 -0.03
H -1.72 -0.60 -0.48
H -2.77 1.02 3.32
S -0.81 1.41 2.08
H 3.31 -0.26 -0.72
H -2.77 0.06 1.81
H 0.28 -2.74 -0.65
C 0.64 1.51 -0.30
C -0.92 0.11 -0.40
H -3.13 1.83 1.77
H 0.96 -3.31 -2.19

Rotational constants (GHz): 2.205, 0.465, 0.431

## COC(=O)[C@@H]1[C@@H](S)[C@@H]2C[C@@H]3CCCC[C@@H]3[C@@H]2C[C@H]1C(C)(C)C, C19H32O2S

54
COC(=O)[C@@H]1[C@@H](S)[C@@H]2C[C@@H]3CCCC[C@@H]3[C@@H]2C[C@H]1C(C)(C)C
O 0.21 0.65 4.11
H -0.68 -3.54 -0.15
O 2.10 0.88 2.93
H 1.62 -3.66 -2.77
H 0.64 -1.64 -4.83
H 1.21 1.95 0.88
C -0.63 -0.25 -1.00
H -1.00 -0.55 -3.13
C 1.28 -1.93 -3.99
H -0.98 0.31 2.07
H -2.26 2.12 -0.63
C -0.32 3.88 0.02
H -1.16 -3.28 -3.97
H -1.51 -1.45 0.59
C 0.94 -3.36 -3.57
C 0.29 0.93 -0.73
H -2.55 1.41 0.96
H 1.34 0.05 -3.12
C -0.78 2.68 0.86
H -1.66 0.10 -1.02
C -0.81 3.14 2.32
H 0.83 -2.84 -0.71
S 0.46 -2.32 2.41
H -1.00 4.72 0.16
H 2.31 -1.87 -4.35
C -0.53 -1.36 0.10
C 0.98 0.87 5.29
H -1.24 2.39 2.98
H -2.88 3.12 0.68
H 0.20 3.37 2.68
H -0.73 -4.45 -2.74
H -1.94 -2.40 -1.91
H -0.29 3.65 -1.04
H 1.32 0.61 -0.91
C 0.06 0.39 1.75
C 0.23 1.52 0.69
C -0.51 -3.45 -3.11
H 1.74 -1.25 -2.02
C -0.85 -2.42 -2.03
H 1.76 0.11 5.38
C -0.39 -0.99 -2.34
H 0.68 4.20 0.33
C 1.07 -0.97 -2.83
H 0.10 1.71 -1.47
H -1.41 4.05 2.41
H 1.11 -4.05 -4.40
H 1.45 1.85 5.25
C -2.20 2.30 0.44
H 1.47 -0.92 0.77
H 1.51 -1.89 3.12
H 0.28 0.80 6.11
C 0.47 -0.98 1.18
C 0.91 0.68 2.97
C -0.25 -2.67 -0.65

Rotational constants (GHz): 0.410, 0.178, 0.142